Computed vibrations (isolated molecules, harmonic):

**CCOC(=S)CC(N)=O, C5H9NO2S**

Frequencies (harmonic, cm-1): 20, 39, 88, 131, 187, 201, 272, 290, 376, 385, 426, 491, 547, 589, 634, 708, 792, 819, 880, 904, 977, 1062, 1106, 1136, 1175, 1184, 1244, 1298, 1305, 1346, 1371, 1407, 1435, 1471, 1496, 1504, 1521, 1630, 1775, 3056, 3064, 3088, 3112, 3138, 3146, 3162, 3566, 3713
Zero-point energy: 3.922 eV
Entropy at 298.15 K (vibrations below 60 cm^-1 counted as 60): 420.8 J/(mol K)
Rotational constants (GHz): 1.971, 0.858, 0.656

**C#CC[C@](N)(O)C(=C)C, C7H11NO**

Frequencies (harmonic, cm-1): 70, 83, 126, 187, 214, 292, 324, 337, 371, 387, 401, 423, 481, 512, 536, 599, 644, 665, 747, 778, 860, 901, 925, 944, 963, 996, 1023, 1074, 1091, 1168, 1255, 1267, 1296, 1322, 1410, 1436, 1456, 1468, 1487, 1500, 1655, 1703, 2168, 3043, 3074, 3110, 3126, 3138, 3154, 3251, 3460, 3500, 3590, 3785
Zero-point energy: 4.574 eV
Entropy at 298.15 K (vibrations below 60 cm^-1 counted as 60): 407.2 J/(mol K)
Rotational constants (GHz): 3.013, 1.087, 1.005

**CC(C)(CC(F)F)c1cccc(O)c1S[C@H]1CC[C@H](OC2CC2)C1, C19H26F2O2S**

Frequencies (harmonic, cm-1): 7, 31, 39, 44, 49, 60, 76, 78, 95, 119, 164, 171, 179, 187, 204, 226, 235, 260, 276, 294, 302, 328, 337, 355, 369, 374, 389, 402, 423, 450, 474, 483, 504, 525, 530, 550, 559, 576, 608, 612, 652, 734, 747, 753, 757, 786, 809, 812, 828, 846, 849, 877, 891, 904, 927, 944, 952, 952, 959, 964, 980, 987, 991, 1004, 1029, 1044, 1059, 1065, 1066, 1072, 1082, 1096, 1109, 1118, 1129, 1152, 1165, 1189, 1198, 1202, 1203, 1207, 1215, 1222, 1242, 1244, 1246, 1263, 1278, 1294, 1310, 1314, 1320, 1335, 1338, 1344, 1350, 1364, 1371, 1401, 1404, 1420, 1428, 1441, 1460, 1465, 1478, 1481, 1484, 1493, 1500, 1507, 1512, 1512, 1514, 1534, 1620, 1642, 3024, 3036, 3044, 3044, 3046, 3054, 3076, 3095, 3096, 3105, 3108, 3113, 3119, 3122, 3131, 3133, 3149, 3152, 3153, 3170, 3191, 3212, 3226, 3239, 3249, 3631
Zero-point energy: 11.475 eV
Entropy at 298.15 K (vibrations below 60 cm^-1 counted as 60): 678.5 J/(mol K)
Rotational constants (GHz): 0.277, 0.186, 0.162

**C=C[C@H](OC(C)=O)OC(=O)C[S@](C)=O, C8H12O5S**

Frequencies (harmonic, cm-1): 44, 60, 73, 80, 96, 100, 121, 125, 146, 175, 198, 231, 264, 287, 325, 350, 388, 407, 439, 456, 545, 570, 602, 665, 676, 694, 714, 784, 878, 921, 946, 953, 962, 966, 1003, 1009, 1015, 1034, 1070, 1089, 1115, 1160, 1221, 1226, 1252, 1306, 1314, 1347, 1362, 1380, 1408, 1446, 1450, 1477, 1477, 1480, 1489, 1705, 1793, 1817, 3049, 3062, 3089, 3143, 3146, 3152, 3154, 3162, 3169, 3181, 3186, 3248
Zero-point energy: 5.420 eV
Entropy at 298.15 K (vibrations below 60 cm^-1 counted as 60): 531.0 J/(mol K)
Rotational constants (GHz): 0.865, 0.503, 0.387